**Computed conformers (isolated molecules, atoms numbered as in the SMILES, hydrogens last, from a machine-learned potential, ±0.004 eV)**

N#CC[C@@H](CC=O)Cc1ccc([N+](=O)[O-])cc1

conformer  shape                                                                                      energy above the lowest (eV)
1          C2-C3-C4-C5 -64°; C3-C4-C5-C6 -68°; C4-C5-C6-O7 -3°; C3-C4-C8-C9 56°; C4-C8-C9-C10 -106°   0.000
2          C2-C3-C4-C5 -61°; C3-C4-C5-C6 -68°; C4-C5-C6-O7 -3°; C3-C4-C8-C9 173°; C4-C8-C9-C10 -70°   0.029
3          C2-C3-C4-C5 170°; C3-C4-C5-C6 63°; C4-C5-C6-O7 -1°; C3-C4-C8-C9 179°; C4-C8-C9-C10 104°    0.072
4          C2-C3-C4-C5 56°; C3-C4-C5-C6 61°; C4-C5-C6-O7 -1°; C3-C4-C8-C9 62°; C4-C8-C9-C10 71°       0.076
5          C2-C3-C4-C5 62°; C3-C4-C5-C6 -170°; C4-C5-C6-O7 -106°; C3-C4-C8-C9 -60°; C4-C8-C9-C10 92°  0.116

CCO[C@H]1CC[C@H](OCc2ccccc2)CC1

conformer  shape                                                                                                                                  energy above the lowest (eV)
1          C1-C2-O3-C4 -171°; C2-O3-C4-C5 167°; C6-C7-O8-C9 171°; C7-O8-C9-C10 -169°; O8-C9-C10-C11 -158°; O3 on C4 axial; O8 on C7 axial         0.000
2          C1-C2-O3-C4 -170°; C2-O3-C4-C5 168°; C6-C7-O8-C9 68°; C7-O8-C9-C10 168°; O8-C9-C10-C11 132°; O3 on C4 equatorial; O8 on C7 equatorial  0.029
3          C1-C2-O3-C4 177°; C2-O3-C4-C5 75°; C6-C7-O8-C9 67°; C7-O8-C9-C10 -91°; O8-C9-C10-C11 -36°; O3 on C4 equatorial; O8 on C7 equatorial    0.031
4          C1-C2-O3-C4 112°; C2-O3-C4-C5 169°; C6-C7-O8-C9 156°; C7-O8-C9-C10 -70°; O8-C9-C10-C11 138°; O3 on C4 equatorial; O8 on C7 equatorial  0.066
5          C1-C2-O3-C4 86°; C2-O3-C4-C5 82°; C6-C7-O8-C9 148°; C7-O8-C9-C10 75°; O8-C9-C10-C11 58°; O3 on C4 axial; O8 on C7 axial                0.068

NC(=O)COC(=O)c1cccc(C(=O)O)c1

conformer  shape                                                                                                                   energy above the lowest (eV)
1          H17-N1-C2-O3 179°; N1-C2-C4-O5 5°; C2-C4-O5-C6 -173°; C4-O5-C6-O7 1°; O5-C6-C8-C9 -175°                                 0.000
2          H17-N1-C2-O3 170°; N1-C2-C4-O5 -60°; C2-C4-O5-C6 88°; C4-O5-C6-O7 -3°; O5-C6-C8-C9 2°; hydrogen bond N1-H···O7 2.08 Å   0.015
3          H17-N1-C2-O3 -3°; N1-C2-C4-O5 60°; C2-C4-O5-C6 -88°; C4-O5-C6-O7 4°; O5-C6-C8-C9 -177°; hydrogen bond N1-H···O7 2.07 Å  0.023
4          H17-N1-C2-O3 -176°; N1-C2-C4-O5 11°; C2-C4-O5-C6 85°; C4-O5-C6-O7 -1°; O5-C6-C8-C9 176°                                 0.024
5          H17-N1-C2-O3 179°; N1-C2-C4-O5 -10°; C2-C4-O5-C6 167°; C4-O5-C6-O7 -2°; O5-C6-C8-C9 -7°                                 0.033